Relaxed molecules: calculated positions (Å); atoms in the order of the SMILES, hydrogens last

Br[C@@H]1CC[C@@H](C2CCC2)C1:

Bonds of each atom but hydrogen, with their lengths:
Br1: C2 1.965
C2: Br1 1.965, C3 1.518, C10 1.519, H11 1.085
C3: C2 1.518, C4 1.532, H12 1.095, H13 1.087
C4: C3 1.532, C5 1.551, H14 1.087, H15 1.089
C5: C4 1.551, C6 1.512, C10 1.544, H16 1.092
C6: C5 1.512, C7 1.547, C9 1.546, H17 1.095
C7: C6 1.547, C8 1.545, H18 1.088, H19 1.090
C8: C7 1.545, C9 1.545, H20 1.087, H21 1.089
C9: C6 1.546, C8 1.545, H22 1.090, H23 1.088
C10: C2 1.519, C5 1.544, H24 1.095, H25 1.088

Angles: Br1–C2–C3 110°, Br1–C2–C10 110°, C3–C2–C10 103°, C2–C3–C4 104°, C3–C4–C5 106°, C4–C5–C6 113°, C4–C5–C10 105°, C6–C5–C10 111°, C5–C6–C7 119°, C5–C6–C9 120°, C7–C6–C9 88°, C6–C7–C8 88°, C7–C8–C9 88°, C6–C9–C8 88°, C2–C10–C5 106°

C5 [C@@H]: H16, C6, C10 clockwise seen from C4

25
Br[C@@H]1CC[C@@H](C2CCC2)C1
Br 2.505 -2.835 -1.004
C 1.343 -2.307 0.490
C -0.106 -2.607 0.150
C -0.501 -1.477 -0.806
C 0.355 -0.254 -0.384
C -0.470 0.879 0.182
C 0.233 2.210 0.539
C -1.036 2.950 0.059
C -1.405 1.685 -0.748
C 1.359 -0.797 0.656
H 1.735 -2.857 1.339
H -0.675 -2.532 1.082
H -0.256 -3.604 -0.257
H -0.270 -1.764 -1.829
H -1.567 -1.258 -0.759
H 0.901 0.122 -1.252
H -1.038 0.522 1.047
H 0.566 2.363 1.563
H 1.067 2.388 -0.140
H -0.909 3.884 -0.483
H -1.732 3.106 0.882
H -0.994 1.730 -1.757
H -2.452 1.396 -0.804
H 0.990 -0.580 1.664
H 2.354 -0.366 0.568

CSN(C(=O)O)[C@@H]1CO1:

Bonds of each atom but hydrogen, with their lengths:
C1: S2 1.797, H10 1.088, H11 1.086, H12 1.090
S2: C1 1.797, N3 1.695
N3: S2 1.695, C4 1.380, C7 1.435
C4: N3 1.380, O5 1.207, O6 1.345
O5: C4 1.207
O6: C4 1.345, H13 0.964
C7: N3 1.435, C8 1.454, O9 1.415, H14 1.080
C8: C7 1.454, O9 1.446, H15 1.081, H16 1.082
O9: C7 1.415, C8 1.446

Angles: C1–S2–N3 101°, S2–N3–C4 123°, S2–N3–C7 120°, C4–N3–C7 116°, N3–C4–O5 124°, N3–C4–O6 112°, O5–C4–O6 123°, N3–C7–C8 122°, N3–C7–O9 116°, C8–C7–O9 61°, C7–C8–O9 58°, C7–O9–C8 61°

16
CSN(C(=O)O)[C@@H]1CO1
C 1.407 -0.742 -1.542
S 1.533 -0.243 0.180
N 0.027 0.496 0.422
C -0.243 1.790 0.027
O -1.313 2.334 0.154
O 0.828 2.391 -0.521
C -1.096 -0.286 0.855
C -0.942 -1.536 1.581
O -1.307 -1.513 0.182
H 1.316 0.134 -2.180
H 0.569 -1.420 -1.677
H 2.341 -1.255 -1.769
H 0.527 3.283 -0.729
H -1.968 0.336 0.992
H 0.053 -1.911 1.773
H -1.729 -1.857 2.250